# Acidities (computed, gas phase, 298.15 K, from a machine-learned potential, ±1.9 kJ/mol)

## CC(C[N+](=O)[O-])OO

ion formed,atom,deprotonation enthalpy (kJ/mol)
CC([CH-][N+](=O)[O-])OO,C,1460.4
CC(C[N+](=O)[O-])O[O-],O,1488.3

## C=Cc1c[nH]c(N)n1

ion formed,atom,deprotonation enthalpy (kJ/mol)
C=Cc1c[n-]c(N)n1,N,1441.5
C=Cc1c[nH]c([NH-])n1,N,1501.9

## CS(=O)CC(C=O)N=O

ion formed,atom,deprotonation enthalpy (kJ/mol)
CS(=O)C[C-](C=O)N=O,C,1300.6
CS(=O)[CH-]C(C=O)N=O,C,1493.8
[CH2-]S(=O)CC(C=O)N=O,C,1520.5

## C#CCC(=O)N(C)CN

ion formed,atom,deprotonation enthalpy (kJ/mol)
C#C[CH-]C(=O)N(C)CN,C,1483.2
[C-]#CCC(=O)N(C)CN,C,1536.8
C#CCC(=O)N(C)C[NH-],N,1576.9

## CC(=O)C(CO)CO

ion formed,atom,deprotonation enthalpy (kJ/mol)
[CH2-]C(=O)C(CO)CO,C,1480.2
CC(=O)[C-](CO)CO,C,1482.0
CC(=O)C(C[O-])CO,O,1494.0

## C#CC(O)C=CF

ion formed,atom,deprotonation enthalpy (kJ/mol)
C#CC([O-])C=CF,O,1511.1
[C-]#CC(O)C=CF,C,1531.2

## N#CC(N)C(=O)OCO

ion formed,atom,deprotonation enthalpy (kJ/mol)
N#C[C-](N)C(=O)OCO,C,1394.5
N#CC([NH-])C(=O)OCO,N,1527.2

## C#CCC(N)CCl

ion formed,atom,deprotonation enthalpy (kJ/mol)
[C-]#CCC(N)CCl,C,1552.3
C#CCC([NH-])CCl,N,1589.4

## OCCc1nn[nH]n1

ion formed,atom,deprotonation enthalpy (kJ/mol)
OCCc1nn[n-]n1,N,1362.5
[O-]CCc1nn[nH]n1,O,1555.8

## NCc1ccsn1

ion formed,atom,deprotonation enthalpy (kJ/mol)
[NH-]Cc1ccsn1,N,1621.4

## CS(=O)(=O)CC=CCl

ion formed,atom,deprotonation enthalpy (kJ/mol)
CS(=O)(=O)[CH-]C=CCl,C,1453.1
[CH2-]S(=O)(=O)CC=CCl,C,1515.5